# Bond lengths and angles of O=C1C[C@H](Cl)CO1, calculated (gas phase, atoms numbered as in the SMILES, hydrogens last)

bond: length (Å)
O1=C2: 1.192
C2-C3: 1.517
C3-C4: 1.515
C4-Cl5: 1.787
C4-C6: 1.523
C6-O7: 1.429
O7-C2: 1.360

angle: value (degrees)
O1-C2-C3: 128.3
O1-C2-O7: 122.7
C3-C2-O7: 109.0
C2-C3-C4: 103.3
C3-C4-Cl5: 110.3
C3-C4-C6: 101.7
Cl5-C4-C6: 110.3
C4-C6-O7: 105.8
C6-O7-C2: 110.5